# Heats of reaction (computed, gas phase, 298.15 K, ±0.9 kcal/mol)

| reaction | heat of reaction (kcal/mol) |
| --- | --- |
| O=[N+]([O-])C1CCCCC2CCCCC2C1 + ClCl = O=[N+]([O-])C1CCCCC2CCCCC2(Cl)C1 + Cl | -30.8 |
| O=[N+]([O-])C1CCCCC2CCCCC2C1 + ClCl = O=[N+]([O-])C1CCCC(Cl)C2CCCCC2C1 + Cl | -29.4 |